Conformers of Nc1ccc(C(=O)CCC(=O)[N+](=O)[O-])cc1 (calculated, gas phase, atoms numbered as in the SMILES, hydrogens last, machine-learned potential, ±0.1 kcal/mol)

conformer  shape                                                                                          relative energy (kcal/mol)
1          H17-N1-C2-C3 -160°; C4-C5-C6-O7 0°; C5-C6-C8-C9 176°; C6-C8-C9-C10 63°; C8-C9-C10-O11 33°      0.00
2          H17-N1-C2-C3 23°; C4-C5-C6-O7 -2°; C5-C6-C8-C9 -169°; C6-C8-C9-C10 -40°; C8-C9-C10-O11 142°    0.45
3          H17-N1-C2-C3 -161°; C4-C5-C6-O7 -3°; C5-C6-C8-C9 -169°; C6-C8-C9-C10 -39°; C8-C9-C10-O11 141°  0.52
4          H17-N1-C2-C3 -23°; C4-C5-C6-O7 1°; C5-C6-C8-C9 176°; C6-C8-C9-C10 176°; C8-C9-C10-O11 -2°      1.27